Computed positions (bohr) and forces (hartree/bohr, ±0.00018), distorted molecules. Atoms in the order of the SMILES, hydrogens last

# CC(=O)/C=C\[C@@H](C=O)B(O)O

Energy above the relaxed shape: 0.0124 hartree

atom x y z Fx Fy Fz
C1 5.219 3.446 -0.019 0.0039 0.0174 0.0200
C2 3.154 1.642 0.417 -0.0525 -0.0365 0.0019
O3 2.767 0.507 2.447 0.0166 0.0236 -0.0283
C4 1.344 1.210 -1.820 0.0611 0.0258 0.0223
C5 -0.974 0.410 -1.726 -0.0489 -0.0275 0.0118
C6 -2.400 -0.518 0.582 0.0385 -0.0154 -0.0085
C7 -5.094 -0.317 0.345 -0.0502 0.0140 -0.0091
O8 -6.305 -1.008 -1.510 0.0120 -0.0007 0.0108
B9 -1.635 -3.536 0.905 0.0138 0.0031 0.0070
O10 0.479 -4.222 2.227 -0.0225 -0.0020 -0.0134
O11 -3.048 -5.336 -0.180 -0.0133 0.0001 -0.0093
H12 4.520 5.331 -0.570 0.0003 -0.0094 0.0021
H13 6.459 2.799 -1.469 0.0076 -0.0063 -0.0134
H14 6.270 3.573 1.736 0.0033 0.0043 0.0002
H15 2.031 1.876 -3.597 0.0057 0.0022 -0.0096
H16 -2.013 0.254 -3.477 -0.0028 0.0013 -0.0016
H17 -1.681 0.387 2.238 0.0015 0.0085 0.0118
H18 -6.185 0.575 1.932 0.0091 -0.0076 -0.0053
H19 1.384 -2.734 2.693 0.0087 0.0100 0.0052
H20 -4.463 -4.629 -1.124 0.0081 -0.0049 0.0056

# CC(=O)/N=C\C=O

Energy above the relaxed shape: 0.0260 hartree

atom x y z Fx Fy Fz
C1 0.368 -2.466 2.446 0.0849 -0.0051 0.0491
C2 -1.084 -0.334 1.591 -0.0428 0.0700 0.0044
O3 -1.751 1.479 2.957 0.0166 -0.0484 -0.0387
N4 -1.940 -0.540 -1.030 -0.0152 -0.0401 0.0843
C5 -0.979 0.735 -2.687 0.0145 0.0387 -0.0895
C6 0.971 2.711 -2.430 0.0539 0.0430 0.0082
O7 1.922 4.018 -4.137 -0.0327 -0.0360 0.0251
H8 0.943 -2.187 4.560 -0.0135 -0.0006 -0.0390
H9 -0.556 -4.218 2.389 -0.0168 -0.0229 -0.0091
H10 2.312 -2.696 1.423 -0.0383 0.0060 0.0111
H11 -1.623 0.468 -4.664 0.0019 0.0023 0.0103
H12 1.761 3.038 -0.455 -0.0123 -0.0067 -0.0161

# CC(=O)N[C@@H]1COC(=O)[C@H]1OC(C)=O

Energy above the relaxed shape: 0.0916 hartree

atom x y z Fx Fy Fz
C1 4.371 -4.658 -1.880 0.0149 -0.0645 -0.0143
C2 1.694 -4.012 -1.970 -0.0239 0.0139 0.0081
O3 -0.038 -5.459 -2.536 0.0165 0.0138 0.0031
N4 1.290 -1.538 -1.318 -0.0529 0.0005 -0.0099
C5 -1.370 -0.692 -1.075 -0.0027 -0.0027 0.0129
C6 -2.924 -0.639 -3.488 0.0006 -0.0590 -0.0298
O7 -4.889 1.144 -3.229 -0.0216 -0.0073 -0.0158
C8 -4.411 2.907 -1.434 0.2647 -0.3286 -0.0930
O9 -5.450 4.507 -0.950 -0.2212 0.3221 0.1004
C10 -1.654 2.044 -0.476 0.0083 0.0236 0.0137
O11 -1.563 2.712 2.073 -0.0263 -0.0082 0.0452
C12 0.659 2.742 3.344 -0.0402 0.0480 -0.0353
C13 0.403 3.781 5.918 0.0714 -0.0385 0.0471
O14 2.521 2.569 2.118 0.0548 -0.0218 -0.0044
H15 4.853 -5.617 -3.706 -0.0019 0.0059 0.0180
H16 4.729 -6.024 -0.322 -0.0051 0.0051 -0.0124
H17 5.625 -3.176 -1.600 0.0174 0.0320 0.0030
H18 2.531 -0.426 -0.433 0.0110 0.0000 0.0020
H19 -2.401 -1.801 0.398 0.0088 0.0044 -0.0113
H20 -1.691 -0.235 -5.139 -0.0079 0.0047 0.0098
H21 -3.759 -2.605 -3.859 0.0084 0.0327 0.0051
H22 -0.150 3.126 -1.389 -0.0046 0.0016 -0.0105
H23 -0.784 5.334 6.182 -0.0157 0.0267 -0.0083
H24 2.516 4.160 6.710 -0.0541 -0.0052 -0.0210
H25 -0.366 2.316 7.168 0.0014 0.0008 -0.0023

# CC(=O)C[C@@H]1C=CCC[C@H]1c1ccc(F)cc1

Energy above the relaxed shape: 0.0210 hartree

atom x y z Fx Fy Fz
C1 6.804 -3.856 1.781 -0.0267 0.0092 0.0361
C2 4.074 -3.031 2.547 0.0449 0.0099 -0.0869
O3 3.413 -3.096 4.643 -0.0294 -0.0032 0.0696
C4 2.478 -1.977 0.338 -0.0021 -0.0058 0.0141
C5 -0.317 -1.689 0.998 0.0079 0.0127 0.0177
C6 -1.484 -4.219 1.373 -0.0428 -0.0294 -0.0040
C7 -3.862 -4.862 0.520 0.0519 0.0631 -0.0075
C8 -5.476 -2.974 -0.919 -0.0222 -0.0126 0.0100
C9 -4.565 -0.301 -0.609 0.0094 0.0198 0.0208
C10 -1.677 -0.115 -1.021 -0.0122 -0.0150 0.0114
C11 -0.786 2.551 -1.050 0.0037 0.0175 -0.0104
C12 0.250 3.592 -3.265 -0.0092 -0.0251 0.0065
C13 1.048 6.040 -3.387 0.0230 0.0265 -0.0113
C14 0.928 7.579 -1.263 -0.0245 -0.0420 0.0060
F15 1.710 9.894 -1.329 0.0160 0.0380 -0.0052
C16 -0.138 6.665 0.938 -0.0046 -0.0081 0.0152
C17 -0.996 4.154 1.035 0.0038 -0.0021 0.0046
H18 6.624 -5.601 0.832 0.0019 -0.0214 -0.0122
H19 7.867 -4.086 3.545 -0.0006 -0.0002 -0.0080
H20 7.652 -2.508 0.566 0.0084 0.0129 -0.0118
H21 2.690 -3.158 -1.319 0.0016 -0.0081 -0.0036
H22 3.304 -0.181 -0.225 0.0020 0.0056 0.0036
H23 -0.403 -0.678 2.865 0.0007 -0.0060 -0.0148
H24 -0.455 -5.655 2.481 -0.0028 0.0104 -0.0074
H25 -4.559 -6.661 0.695 -0.0141 -0.0418 0.0087
H26 -5.587 -3.467 -2.947 0.0003 -0.0003 0.0081
H27 -7.455 -3.115 -0.135 0.0171 0.0006 -0.0112
H28 -5.511 1.024 -1.873 -0.0014 -0.0030 -0.0024
H29 -4.975 0.427 1.358 0.0034 -0.0098 -0.0177
H30 -1.274 -1.069 -2.806 0.0017 0.0051 -0.0056
H31 0.440 2.346 -4.879 0.0004 0.0032 -0.0018
H32 2.001 6.795 -5.066 -0.0078 -0.0040 0.0057
H33 -0.262 7.838 2.639 0.0012 -0.0027 -0.0098
H34 -1.729 3.390 2.812 0.0012 0.0062 -0.0066

# O=C1NC(=O)[C@@H]([SiH3])N1

Energy above the relaxed shape: 0.0106 hartree

atom x y z Fx Fy Fz
O1 -1.244 4.560 -3.201 -0.0096 -0.0351 0.0205
C2 -1.315 2.683 -1.819 0.0072 0.0257 -0.0384
N3 -2.338 0.266 -2.376 -0.0392 0.0402 -0.0720
C4 -2.020 -1.407 -0.554 0.0007 -0.0412 0.0145
O5 -2.767 -3.579 -0.518 -0.0010 0.0033 0.0023
C6 -0.374 -0.179 1.348 0.0094 0.0077 0.0287
Si7 2.818 -1.810 1.513 0.0055 0.0154 0.0130
N8 -0.239 2.424 0.457 0.0152 0.0067 0.0211
H9 -3.505 0.001 -3.999 0.0266 0.0038 0.0365
H10 -1.252 -0.305 3.238 0.0012 0.0004 -0.0079
H11 3.800 -2.029 -1.014 0.0041 -0.0020 -0.0123
H12 4.525 -0.123 3.027 -0.0056 -0.0031 -0.0050
H13 2.666 -4.202 2.816 -0.0030 -0.0094 0.0028
H14 1.063 3.740 1.022 -0.0115 -0.0122 -0.0036

# BrC1=C[C@@H]2C=CC[C@H]1C2

Energy above the relaxed shape: 0.1205 hartree

atom x y z Fx Fy Fz
Br1 0.009 -2.355 -5.954 0.0053 0.0146 0.0207
C2 0.271 -0.150 -2.688 -0.0870 -0.1030 -0.1460
C3 2.294 0.875 -2.147 0.1376 0.0614 0.0281
C4 1.558 1.929 0.447 0.0095 0.0913 -0.0034
C5 1.956 0.261 2.507 0.0151 -0.1077 0.0482
C6 0.571 -1.887 2.539 -0.0502 0.0368 -0.0455
C7 -1.729 -2.393 0.853 -0.0008 0.0587 -0.0407
C8 -2.103 -0.102 -1.433 0.1304 0.0107 0.1509
C9 -1.296 2.429 0.032 -0.0386 -0.0289 0.0716
H10 4.280 1.027 -3.164 -0.0513 -0.0100 0.0268
H11 2.500 3.713 1.052 -0.0047 -0.0036 -0.0189
H12 3.594 -0.123 3.822 -0.0096 0.0306 -0.0212
H13 0.786 -3.507 3.532 0.0237 -0.0385 0.0466
H14 -3.561 -2.518 1.701 -0.0073 0.0046 0.0198
H15 -1.591 -4.109 -0.159 0.0110 -0.0220 -0.0116
H16 -3.747 -0.239 -2.171 -0.1037 -0.0058 -0.0615
H17 -2.318 2.629 2.061 0.0212 -0.0052 -0.0468
H18 -1.687 4.103 -0.980 -0.0005 0.0160 -0.0170

# C[S@@](=O)C=C=CO

Energy above the relaxed shape: 0.0073 hartree

atom x y z Fx Fy Fz
C1 3.654 -1.704 1.989 0.0246 -0.0288 -0.0037
S2 0.578 -2.757 0.986 -0.0113 0.0229 0.0177
O3 -1.220 -1.811 2.980 0.0144 -0.0107 -0.0209
C4 0.469 -0.529 -1.680 0.0011 -0.0196 0.0190
C5 -1.185 1.248 -1.637 -0.0241 0.0197 -0.0031
C6 -2.999 2.926 -1.311 0.0061 0.0050 0.0067
O7 -5.495 2.718 -1.873 -0.0021 -0.0508 -0.0179
H8 4.204 -2.828 3.676 -0.0055 0.0049 -0.0121
H9 3.606 0.244 2.525 -0.0036 0.0128 -0.0013
H10 5.078 -2.082 0.445 -0.0156 0.0057 0.0158
H11 1.757 -0.958 -3.153 0.0100 -0.0027 -0.0135
H12 -2.633 4.764 -0.511 0.0048 0.0007 0.0013
H13 -5.754 0.904 -2.439 0.0012 0.0410 0.0121

# C=CC#CCCc1ccccc1

Energy above the relaxed shape: 0.0118 hartree

atom x y z Fx Fy Fz
C1 -5.158 -1.922 -4.253 0.0069 -0.0029 0.0158
C2 -5.468 -3.147 -2.036 0.0186 0.0129 -0.0073
C3 -3.607 -2.971 -0.034 -0.0605 -0.0065 -0.0600
C4 -2.148 -2.881 1.641 0.0374 -0.0033 0.0444
C5 -0.283 -2.722 3.613 0.0191 0.0344 -0.0060
C6 0.505 0.133 4.067 0.0261 -0.0301 -0.0334
C7 1.646 1.290 1.697 0.0116 -0.0103 0.0109
C8 4.190 0.932 1.159 -0.0020 0.0157 -0.0238
C9 5.291 1.920 -1.057 -0.0190 -0.0174 0.0293
C10 3.804 3.199 -2.710 -0.0130 0.0191 -0.0225
C11 1.245 3.582 -2.229 -0.0053 0.0044 0.0011
C12 0.202 2.632 -0.021 -0.0104 0.0010 0.0001
H13 -3.481 -0.762 -4.536 -0.0056 -0.0024 -0.0019
H14 -6.535 -2.087 -5.734 -0.0020 0.0004 -0.0031
H15 -7.106 -4.310 -1.775 -0.0039 -0.0040 0.0050
H16 1.394 -3.795 3.117 0.0031 -0.0007 -0.0030
H17 -0.930 -3.447 5.352 -0.0123 -0.0104 0.0198
H18 1.859 0.186 5.576 0.0069 0.0005 0.0084
H19 -1.057 1.203 4.556 -0.0344 0.0178 0.0136
H20 5.353 -0.063 2.412 0.0141 -0.0144 0.0185
H21 7.200 1.571 -1.473 0.0224 -0.0022 -0.0023
H22 4.612 4.002 -4.403 0.0008 -0.0008 -0.0021
H23 0.075 4.669 -3.533 0.0045 -0.0045 0.0033
H24 -1.770 2.862 0.449 -0.0030 0.0037 -0.0049